## Heats of reaction (computed, gas phase, 298.15 K, ±4 kJ/mol)

reaction: reaction enthalpy (kJ/mol) | ΔG (kJ/mol)
N#CCC1C=CC(CC#N)C=C1 + hydrogen, [H][H] -> N#CCC1C=CC(CC#N)CC1: -112.2 | -75.1
O=C(O)Cc1cccc(CCl)c1 + chlorine, ClCl -> O=C(O)Cc1cccc(C(Cl)Cl)c1 + hydrogen chloride, Cl: -108.6 | -105.0
CS(=O)(=O)c1ccc(C=[N+]=[N-])cc1 + nitric acid, O[N+](=O)[O-] -> CS(=O)(=O)c1ccc(C=[N+]=[N-])cc1[N+](=O)[O-] + water, O: -95.3 | -87.9
N#Cc1ccc(C=CC(O)Br)cc1 + nitric acid, O[N+](=O)[O-] -> N#Cc1ccc(C=CC(O)Br)cc1[N+](=O)[O-] + water, O: -97.9 | -90.6
CSc1cnncc1Cn1ccc(N(C)C)c1 + hydrogen peroxide, OO -> CN(C)c1ccn(Cc2cnncc2S(C)=O)c1 + water, O: -202.9 | -194.9